# Bond lengths and angles, computed (isolated molecules, atoms numbered as in the SMILES, hydrogens last)

## NCC(=O)C(=O)c1ccco1

bond,length (Å)
N1-C2,1.445
C2-C3,1.516
C3=O4,1.209
C3-C5,1.536
C5=O6,1.216
C5-C7,1.457
C7:C8,1.369
C8:C9,1.421
C9:C10,1.360
C10:O11,1.347
O11:C7,1.364
N1-H12,1.012
N1-H13,1.012
C2-H14,1.091
C2-H15,1.091
C8-H16,1.073
C9-H17,1.075
C10-H18,1.075

angle,value (degrees)
N1-C2-C3,114.9
C2-C3-O4,123.0
C2-C3-C5,115.1
O4-C3-C5,121.9
C3-C5-O6,118.4
C3-C5-C7,118.7
O6-C5-C7,122.9
C5-C7-C8,134.3
C5-C7-O11,115.7
C8-C7-O11,110.0
C7-C8-C9,106.2
C8-C9-C10,105.8
C9-C10-O11,111.3
C10-O11-C7,106.7

## Nc1ccc(C(=O)C(=O)Br)cc1

bond,length (Å)
N1-C2,1.378
C2:C3,1.404
C3:C4,1.378
C4:C5,1.401
C5-C6,1.465
C6=O7,1.210
C6-C8,1.538
C8=O9,1.184
C8-Br10,1.942
C5:C11,1.398
C11:C12,1.383
C12:C2,1.399
N1-H13,1.004
N1-H14,1.004
C3-H15,1.082
C4-H16,1.081
C11-H17,1.080
C12-H18,1.082

angle,value (degrees)
N1-C2-C3,120.3
N1-C2-C12,120.6
C3-C2-C12,119.1
C2-C3-C4,120.3
C3-C4-C5,120.6
C4-C5-C6,118.2
C4-C5-C11,119.1
C6-C5-C11,122.7
C5-C6-O7,125.4
C5-C6-C8,117.3
O7-C6-C8,117.3
C6-C8-O9,125.5
C6-C8-Br10,112.0
O9-C8-Br10,122.4

## Nc1ccc(C(=O)C(=O)C=O)cc1

bond,length (Å)
N1-C2,1.380
C2:C3,1.404
C3:C4,1.378
C4:C5,1.400
C5-C6,1.462
C6=O7,1.217
C6-C8,1.525
C8=O9,1.209
C8-C10,1.524
C10=O11,1.203
C5:C12,1.397
C12:C13,1.383
C13:C2,1.399
N1-H14,1.004
N1-H15,1.005
C3-H16,1.082
C4-H17,1.081
C10-H18,1.102
C12-H19,1.080
C13-H20,1.082

angle,value (degrees)
N1-C2-C3,120.3
N1-C2-C13,120.5
C3-C2-C13,119.1
C2-C3-C4,120.3
C3-C4-C5,120.6
C4-C5-C6,118.7
C4-C5-C12,119.1
C6-C5-C12,122.2
C5-C6-O7,125.1
C5-C6-C8,120.6
O7-C6-C8,114.2
C6-C8-O9,123.7
C6-C8-C10,116.8
O9-C8-C10,119.4